Molecules relaxed and distorted: computed positions (Å); atoms in the order of the SMILES, hydrogens last

## C/N=C(/C[C@@H]1CO1)C1CCC1

Relaxed:
atom x y z
C1 -1.968 1.761 -0.754
N2 -1.162 1.585 0.443
C3 -0.649 0.438 0.667
C4 0.186 0.297 1.917
C5 1.643 0.619 1.683
C6 2.062 1.730 0.838
O7 2.161 0.376 0.369
C8 -0.812 -0.768 -0.223
C9 0.039 -2.040 -0.003
C10 0.075 -2.221 -1.536
C11 -0.274 -0.726 -1.679
H12 -2.610 2.627 -0.620
H13 -2.591 0.895 -0.990
H14 -1.322 1.951 -1.614
H15 0.104 -0.718 2.309
H16 -0.200 0.986 2.668
H17 2.319 0.310 2.473
H18 1.299 2.324 0.351
H19 3.012 2.212 1.027
H20 -1.871 -1.043 -0.246
H21 -0.389 -2.839 0.600
H22 1.029 -1.786 0.370
H23 -0.743 -2.851 -1.881
H24 1.005 -2.567 -1.978
H25 0.624 -0.113 -1.729
H26 -0.967 -0.433 -2.465

0.432 eV higher:
atom x y z
C1 -1.971 1.793 -0.741
N2 -1.175 1.558 0.467
C3 -0.651 0.436 0.655
C4 0.181 0.281 1.895
C5 1.640 0.608 1.712
C6 2.059 1.713 0.801
O7 2.193 0.385 0.366
C8 -0.818 -0.752 -0.230
C9 0.052 -2.019 0.006
C10 0.079 -2.222 -1.575
C11 -0.312 -0.741 -1.677
H12 -2.599 2.601 -0.613
H13 -2.602 0.882 -0.967
H14 -1.350 1.949 -1.601
H15 0.097 -0.704 2.304
H16 -0.229 1.005 2.664
H17 2.315 0.307 2.444
H18 1.276 2.316 0.342
H19 2.989 2.208 1.027
H20 -1.873 -1.043 -0.233
H21 -0.389 -2.802 0.576
H22 1.028 -1.821 0.357
H23 -0.740 -2.853 -1.918
H24 0.992 -2.574 -1.964
H25 0.620 -0.082 -1.707
H26 -0.950 -0.409 -2.453

## OC(CCl)CCl

0.137 eV higher:
atom x y z
O1 1.141 1.259 -0.407
C2 0.606 -0.022 -0.002
C3 -0.153 0.165 1.275
Cl4 -0.692 -1.374 1.996
C5 -0.255 -0.682 -1.119
Cl6 -1.583 0.452 -1.602
H7 0.431 1.786 -0.774
H8 1.442 -0.659 0.181
H9 0.499 0.650 2.046
H10 -1.061 0.749 1.167
H11 -0.686 -1.593 -0.783
H12 0.384 -0.784 -1.962

Relaxed:
atom x y z
O1 1.131 1.234 -0.399
C2 0.589 -0.005 0.001
C3 -0.175 0.184 1.302
Cl4 -0.694 -1.383 1.975
C5 -0.233 -0.639 -1.103
Cl6 -1.582 0.439 -1.579
H7 0.418 1.750 -0.790
H8 1.437 -0.666 0.188
H9 0.471 0.658 2.033
H10 -1.066 0.785 1.149
H11 -0.671 -1.579 -0.786
H12 0.375 -0.781 -1.990

## CC#C/C=C\[C@@H](O)S

Relaxed:
atom x y z
C1 0.133 1.933 -2.752
C2 0.605 1.203 -1.580
C3 0.994 0.596 -0.610
C4 1.475 -0.106 0.534
C5 0.712 -0.881 1.316
C6 -0.741 -1.117 1.098
O7 -0.969 -2.501 1.229
S8 -1.762 -0.140 2.257
H9 0.428 2.979 -2.695
H10 0.552 1.509 -3.662
H11 -0.952 1.889 -2.822
H12 2.522 0.015 0.775
H13 1.147 -1.385 2.169
H14 -1.042 -0.744 0.116
H15 -1.919 -2.638 1.261
H16 -1.180 -0.613 3.367

6.942 eV higher:
atom x y z
C1 0.082 1.778 -2.846
C2 0.726 1.218 -1.608
C3 1.085 0.474 -0.609
C4 1.720 0.022 0.580
C5 0.630 -1.066 1.195
C6 -0.836 -1.234 1.082
O7 -1.125 -2.498 1.347
S8 -1.785 0.018 2.292
H9 0.324 2.970 -2.609
H10 0.519 1.599 -3.797
H11 -1.047 1.796 -2.773
H12 2.465 0.004 0.968
H13 1.039 -1.354 2.137
H14 -0.988 -0.681 0.054
H15 -1.870 -2.661 1.457
H16 -1.339 -0.560 3.339

## N[C@@H](C=O)CO

Relaxed:
atom x y z
N1 -0.100 -0.968 -1.063
C2 -0.389 -0.302 0.193
C3 0.699 -0.619 1.194
O4 1.506 -1.501 1.041
C5 -0.448 1.204 -0.030
O6 0.752 1.651 -0.616
H7 -0.942 -1.268 -1.532
H8 0.486 -1.776 -0.894
H9 -1.330 -0.623 0.663
H10 0.703 0.010 2.100
H11 -1.312 1.442 -0.658
H12 -0.566 1.729 0.918
H13 0.940 1.016 -1.318

0.217 eV higher:
atom x y z
N1 -0.118 -0.972 -1.067
C2 -0.411 -0.312 0.189
C3 0.730 -0.580 1.179
O4 1.521 -1.534 1.036
C5 -0.470 1.157 -0.031
O6 0.744 1.590 -0.615
H7 -0.932 -1.256 -1.523
H8 0.496 -1.774 -0.871
H9 -1.311 -0.623 0.700
H10 0.708 0.002 2.121
H11 -1.339 1.454 -0.632
H12 -0.580 1.751 0.908
H13 0.967 0.996 -1.349